Calculated electron affinities of radicals (isolated molecules, 298.15 K, ±0.03 eV)

radical	anion	electron affinity (eV)
N[C](Cc1ccccc1)C(=O)NCc1ccco1	N[C-](Cc1ccccc1)C(=O)NCc1ccco1	1.208
N[C](Cc1ccccc1)C(=O)NCF	N[C-](Cc1ccccc1)C(=O)NCF	1.529
N[C](CO)C(=O)NCF	N[C-](CO)C(=O)NCF	1.563
N[C](Cc1ccccc1)C(=O)NCCl	N[C-](Cc1ccccc1)C(=O)NCCl	1.579
[NH]C(Cc1ccccc1)C(=O)NCc1ccco1	[NH-]C(Cc1ccccc1)C(=O)NCc1ccco1	1.779
NC(Cc1ccccc1)C(=O)N[CH]C(=O)O	NC(Cc1ccccc1)C(=O)N[CH-]C(=O)O	1.823
N[C](CO)C(=O)NCCl	N[C-](CO)C(=O)NCCl	1.849
N[C](CO)C(=O)NC[N+](=O)[O-]	N[C-](CO)C(=O)NC[N+](=O)[O-]	1.925
[NH]C(Cc1ccccc1)C(=O)NCF	[NH-]C(Cc1ccccc1)C(=O)NCF	1.930
N[C](Cc1ccccc1)C(=O)NCC(=O)O	N[C-](Cc1ccccc1)C(=O)NCC(=O)O	2.154
[NH]C(CO)C(=O)NC[N+](=O)[O-]	[NH-]C(CO)C(=O)NC[N+](=O)[O-]	2.261
NC(C[O])C(=O)NC[N+](=O)[O-]	NC(C[O-])C(=O)NC[N+](=O)[O-]	2.789
NC(Cc1ccccc1)C(=O)[N]Cc1ccco1	NC(Cc1ccccc1)C(=O)[N-]Cc1ccco1	3.205
NC(Cc1ccccc1)C(=O)[N]CF	NC(Cc1ccccc1)C(=O)[N-]CF	3.293
NC(CO)C(=O)[N]CF	NC(CO)C(=O)[N-]CF	3.486
NC(Cc1ccccc1)C(=O)[N]CCl	NC(Cc1ccccc1)C(=O)[N-]CCl	3.522
NC(CO)C(=O)[N]CCl	NC(CO)C(=O)[N-]CCl	3.748
NC(Cl)C(=O)[N]CBr	NC(Cl)C(=O)[N-]CBr	3.835
NC(Cc1ccccc1)C(=O)[N]CC(=O)O	NC(Cc1ccccc1)C(=O)[N-]CC(=O)O	3.892
NC(CO)C(=O)[N]C[N+](=O)[O-]	NC(CO)C(=O)[N-]C[N+](=O)[O-]	3.984
NC(Cc1ccccc1)C(=O)NCC([O])=O	NC(Cc1ccccc1)C(=O)NCC(=O)[O-]	4.045